Calculated positions (Å) and forces (kJ/mol/Å, ±0.9), distorted molecules. Atoms in the order of the SMILES, hydrogens last

# O=C[C@H](O)C(=O)CCCl

Energy above the relaxed shape: 49.4 kJ/mol

O1: at (0.218, -0.369, -3.029); force (-0.1, 0.1, 0.3)
C2: at (-0.538, -0.642, -2.129); force (-0.3, -1.2, -1.8)
C3: at (-0.951, 0.421, -1.128); force (2.4, 2.1, -2.5)
O4: at (-0.309, 1.626, -1.395); force (0.2, -0.6, -0.7)
C5: at (-0.662, -0.129, 0.268); force (-6.1, 22.7, 7.1)
O6: at (-1.345, -1.031, 0.691); force (1.0, -3.7, 3.0)
C7: at (0.482, 0.482, 1.035); force (-98.9, 269.5, 114.9)
C8: at (0.936, -0.397, 2.176); force (-8.2, 16.8, 6.9)
Cl9: at (1.801, -1.830, 1.546); force (-0.9, 2.2, -4.3)
H10: at (-0.954, -1.647, -1.984); force (0.1, 0.7, 0.7)
H11: at (-2.041, 0.519, -1.196); force (0.8, -0.7, 1.3)
H12: at (0.205, 1.484, -2.203); force (-0.7, -0.2, 0.1)
H13: at (0.063, 1.638, 1.494); force (115.2, -326.2, -132.5)
H14: at (1.301, 0.711, 0.355); force (-5.1, 18.5, 6.7)
H15: at (0.094, -0.769, 2.749); force (-0.5, -0.2, 0.2)
H16: at (1.631, 0.124, 2.824); force (0.9, 0.3, 0.6)

# CC(C)Cc1ccccc1

Energy above the relaxed shape: 1063.4 kJ/mol

C1: at (-1.164, 1.972, 0.195); force (641.4, -331.5, 381.2)
C2: at (-1.267, 0.711, 1.054); force (6.5, -545.7, -81.9)
C3: at (-2.741, 0.316, 1.688); force (572.0, 3054.8, -1602.3)
C4: at (-0.973, -0.504, -0.026); force (373.5, -26.6, 1068.3)
C5: at (0.422, -0.589, -0.430); force (-355.9, 137.4, -470.4)
C6: at (0.784, -0.394, -1.773); force (353.7, 13.1, 172.5)
C7: at (2.140, -0.374, -2.203); force (-296.0, 140.2, -441.1)
C8: at (3.117, -0.730, -1.397); force (96.6, -339.0, 657.0)
C9: at (2.791, -1.323, 0.062); force (-589.7, 366.6, -618.6)
C10: at (1.186, -1.170, 0.372); force (1230.1, -361.8, 828.4)
H11: at (-0.040, 1.960, -0.085); force (-205.4, 39.1, -43.5)
H12: at (-1.297, 2.723, 0.823); force (-42.6, 381.8, 243.0)
H13: at (-1.870, 1.991, -0.463); force (-353.8, -13.8, -439.0)
H14: at (-0.424, 0.260, 1.740); force (-126.0, 242.0, -50.1)
H15: at (-3.309, 0.611, 0.753); force (-29.7, -89.5, 147.9)
H16: at (-2.825, -0.366, 1.995); force (-329.7, -2907.8, 1219.6)
H17: at (-2.840, 1.075, 2.386); force (-87.1, 133.8, 139.4)
H18: at (-1.436, -0.470, -0.798); force (-652.3, 45.5, -864.8)
H19: at (-1.159, -1.423, 0.612); force (-27.7, 79.4, -117.9)
H20: at (0.088, 0.043, -2.332); force (-267.2, 131.3, -255.9)
H21: at (2.404, -0.025, -3.384); force (-82.6, -95.5, 337.5)
H22: at (4.113, -0.779, -1.718); force (123.9, 11.1, -25.7)
H23: at (3.529, -1.551, 0.731); force (148.7, -75.7, 158.4)
H24: at (1.163, -1.300, 1.614); force (-100.9, 10.6, -342.0)

# N/C=C/C=N/c1ccc([N+](=O)[O-])cc1

Energy above the relaxed shape: 1037.0 kJ/mol

N1: at (-3.922, -3.507, 0.960); force (-544.3, 64.8, -408.8)
C2: at (-2.888, -2.749, 1.001); force (-133.3, 85.4, -145.5)
C3: at (-2.708, -1.725, 0.282); force (259.6, 803.1, -932.3)
C4: at (-1.294, -0.966, 0.011); force (-469.2, 229.1, -155.9)
N5: at (-1.049, 0.142, -0.767); force (63.5, -572.4, 229.6)
C6: at (0.438, 0.448, -0.586); force (-1753.5, 878.9, 963.1)
C7: at (0.195, 1.841, 0.224); force (848.8, -253.6, -457.5)
C8: at (1.386, 2.607, 0.135); force (-390.0, 155.6, 662.6)
C9: at (2.442, 2.004, -0.344); force (547.9, -140.0, -237.1)
N10: at (3.803, 2.658, -0.207); force (-274.3, 132.3, 16.8)
O11: at (3.905, 3.681, 0.444); force (3.1, 11.6, 70.6)
O12: at (4.626, 2.197, -0.908); force (295.2, -96.8, -119.5)
C13: at (2.522, 0.888, -1.075); force (-41.1, -394.6, -483.3)
C14: at (1.246, 0.103, -1.356); force (1210.0, 880.0, -30.1)
H15: at (-4.015, -4.080, 1.718); force (-141.7, -169.7, 172.5)
H16: at (-4.803, -3.029, 0.287); force (317.9, -236.8, 307.9)
H17: at (-2.116, -2.911, 1.549); force (433.3, -188.9, 407.0)
H18: at (-3.266, -1.364, -0.840); force (38.7, -135.9, 357.1)
H19: at (-0.724, -1.178, 0.815); force (294.9, -87.9, 206.9)
H20: at (-0.638, 2.065, 0.688); force (-389.2, 81.4, 201.6)
H21: at (1.798, 3.300, 1.044); force (-178.3, -48.2, -246.5)
H22: at (3.313, 0.446, -1.876); force (-105.8, 169.1, 276.3)
H23: at (1.353, -0.680, -1.721); force (107.6, -1166.3, -655.1)